## Computed reaction enthalpies from bond strengths (isolated molecules, 298.15 K, bond dissociation enthalpies in kcal/mol, machine-learned potential, ±0.4 kcal/mol)

CP(C)C=[N+]=[N-] + methane, C -> CP(C)C + diazomethane, C=[N+]=[N-]
Broken: P-C in CP(C)C=[N+]=[N-] 75.3, C-H in methane, C 104.7
Formed: P-C in CP(C)C 74.2, C-H in diazomethane, C=[N+]=[N-] 98.3
ΔH = 180.0 - 172.5 = 7.5 kcal/mol

N#CC=[N+]=[N-] + hydrogen, [H][H] -> hydrogen cyanide, C#N + diazomethane, C=[N+]=[N-]
Broken: C-C in N#CC=[N+]=[N-] 116.5, H-H in hydrogen, [H][H] 104.1
Formed: C-H in hydrogen cyanide, C#N 126.3, C-H in diazomethane, C=[N+]=[N-] 98.3
ΔH = 220.6 - 224.6 = -4.0 kcal/mol